**Computed bonds broken and formed (gas phase, 298.15 K, bond dissociation enthalpies in kJ/mol, ±1.9 kJ/mol)**

O=C(O)C=CC1CC1 + [H][H] -> C1CC1 + C=CC(=O)O: ΔH -17 kJ/mol
  broken: C-C in O=C(O)C=CC1CC1 472, H-H in [H][H] 435
  formed: C-H in C1CC1 455, C-H in C=CC(=O)O 469